Acidities of COCC=CC(N)=O (computed, gas phase, 298.15 K, machine-learned potential, ±1.9 kJ/mol)

{"ion_formed": "COCC=CC([NH-])=O", "atom": "N", "deprotonation_enthalpy_kj_per_mol": 1493}